**Computed tautomeric equilibria (isolated molecules, 298.15 K, machine-learned potential, ±3 kJ/mol)**

{"tautomer_a": "C#CC1C(=O)NC1c1ccc(OC)cc1", "tautomer_b": "C#CC1=C(O)NC1c1ccc(OC)cc1", "delta_h_a_to_b_kj_per_mol": 100.9, "delta_g_a_to_b_kj_per_mol": 101.1, "b_at_equilibrium": "<1"}
{"tautomer_a": "C#CC1C(=O)NC1c1ccc(OC)cc1", "tautomer_b": "C#CC1C(O)=NC1c1ccc(OC)cc1", "delta_h_a_to_b_kj_per_mol": 66.1, "delta_g_a_to_b_kj_per_mol": 66.5, "b_at_equilibrium": "<1"}